Relaxed molecules: calculated positions (Å); atoms in no particular order

atom x y z
H1 -2.149 -1.774 -3.034
F2 4.054 -0.499 1.421
H3 -2.643 1.427 1.009
H4 -0.933 -0.816 -3.871
O5 -2.392 0.517 -1.840
F6 3.744 0.152 -0.610
N7 -0.300 0.071 -1.097
H8 1.835 -1.208 2.477
C9 1.333 -0.600 1.744
N10 -0.689 0.737 1.218
C11 -1.201 -1.260 -2.914
C12 0.113 -0.094 1.963
F13 3.131 1.398 1.036
C14 -0.287 1.131 -0.114
H15 -2.333 0.480 2.473
H16 -0.316 -0.373 2.917
H17 -2.506 -0.328 0.900
H18 0.712 1.552 -0.065
C19 3.218 0.140 0.603
C20 -1.374 -0.150 -1.906
H21 -0.428 -1.969 -2.629
H22 -0.986 1.891 -0.454
H23 0.504 -0.527 -1.158
O24 2.016 -0.459 0.523
C25 -2.124 0.561 1.408

SMILES: CC(=O)NCN(C)/C=C\OC(F)(F)F

atom x y z
H1 2.267 1.507 0.571
H2 3.790 0.621 0.664
N3 -3.439 -0.223 -3.357
H4 -3.205 2.014 -1.955
O5 0.048 1.764 1.642
C6 0.021 0.684 1.088
C7 -1.717 1.432 -0.502
C8 -2.558 1.236 -1.585
O9 0.290 -1.457 2.018
H10 3.197 1.527 2.069
H11 -0.300 -1.651 -0.320
C12 -0.895 0.397 -0.050
N13 2.213 -0.284 1.663
H14 -1.788 -2.000 -2.290
O15 -3.395 -1.314 -3.907
C16 -2.553 -0.007 -2.202
C17 0.880 -0.461 1.619
H18 -1.682 2.385 0.007
H19 3.835 -1.599 1.652
C20 2.899 0.913 1.219
C21 -1.749 -1.052 -1.778
O22 -4.161 0.702 -3.694
H23 2.410 -2.134 2.574
C24 3.033 -1.285 2.319
H25 3.473 -0.871 3.227
C26 -0.914 -0.844 -0.687

SMILES: CN(C)C(=O)C(=O)c1ccc([N+](=O)[O-])cc1

atom x y z
H1 2.291 2.131 2.923
C2 -0.642 1.862 -0.197
C3 -0.105 0.618 -0.901
C4 -0.360 -3.202 -0.706
C5 -0.450 1.871 1.312
O6 1.724 0.878 1.109
H7 -0.064 -1.779 -2.242
O8 1.369 2.361 2.749
O9 -1.200 -3.397 0.134
H10 1.204 -1.818 -1.055
H11 -1.633 -0.794 -0.499
O12 -0.042 3.005 -0.739
H13 0.471 2.691 -1.498
H14 -0.787 2.827 1.706
H15 -1.724 1.874 -0.394
H16 -0.100 -5.024 -1.003
H17 -1.043 1.088 1.787
O18 0.265 -4.203 -1.355
C19 -0.545 -0.732 -0.409
H20 -0.328 -0.814 0.655
C21 0.990 1.643 1.681
O22 0.588 0.767 -1.885
C23 0.121 -1.858 -1.171

SMILES: O=C(O)CCC(=O)[C@H](O)CC(=O)O

atom x y z
H1 0.583 2.300 -0.332
C2 1.183 1.506 0.118
H3 1.355 -3.302 0.068
H4 -0.036 1.199 2.480
C5 -0.588 0.787 1.638
C6 0.205 -1.683 -0.539
H7 1.745 1.912 0.958
H8 -1.308 1.527 1.281
H9 -0.282 -2.207 -1.344
H10 -1.114 -0.104 1.974
H11 -2.241 -0.104 -2.669
O12 -1.604 -0.621 -2.163
N13 0.379 0.400 0.620
C14 1.107 -2.268 0.248
H15 1.889 1.119 -0.614
N16 -0.206 -0.345 -0.412
O17 -1.516 1.381 -1.140
H18 1.588 -1.735 1.052
C19 -1.137 0.236 -1.226

SMILES: C=CN(C(=O)O)N(C)C

atom x y z
H1 2.174 -2.193 2.290
H2 -1.671 -4.075 2.289
C3 1.178 -2.297 1.885
C4 -1.026 -0.700 -3.556
H5 0.616 -3.866 3.234
N6 -1.155 -1.602 -4.266
C7 -0.717 1.766 0.374
H8 -0.256 1.205 -3.183
C9 0.787 -1.468 0.832
C10 -0.834 0.443 -2.663
C11 0.750 3.618 0.860
C12 -0.980 -3.347 1.887
H13 2.592 3.663 -0.244
O14 -0.992 -0.842 -0.718
C15 0.304 -3.233 2.417
H16 0.817 -0.468 -1.627
C17 0.195 1.284 -0.560
C18 -0.438 2.930 1.082
H19 1.477 -0.731 0.453
C20 1.664 3.138 -0.072
C21 -0.113 0.049 -1.375
H22 -2.369 -2.616 0.409
H23 2.103 1.591 -1.496
H24 0.967 4.519 1.415
C25 -1.381 -2.534 0.839
H26 -1.632 1.220 0.554
H27 -1.802 0.869 -2.408
H28 -1.146 3.296 1.812
C29 1.386 1.973 -0.778
C30 -0.496 -1.596 0.312

SMILES: N#CC[C@H](Oc1ccccc1)c1ccccc1

atom x y z
H1 3.776 -0.606 0.516
C2 2.535 -0.325 -1.089
C3 -2.596 1.835 0.968
H4 1.302 -0.136 1.065
C5 -3.094 1.388 -0.209
C6 1.180 -0.941 -0.774
N7 0.752 -0.760 0.494
H8 3.896 0.873 -0.141
H9 2.327 0.526 -1.737
H10 -0.859 -2.024 0.315
H11 -2.783 2.708 1.565
H12 3.080 -1.056 -1.689
C13 -1.596 -0.070 0.572
O14 0.549 -1.541 -1.628
H15 -2.554 -0.505 -1.320
N16 3.242 0.143 0.098
O17 -1.678 0.961 1.463
C18 -0.598 -1.129 0.874
H19 -0.610 -1.359 1.937
C20 -2.438 0.142 -0.470
H21 -3.835 1.880 -0.813

SMILES: NCC(=O)NCc1ccco1